Tautomeric equilibria, calculated (gas phase, 298.15 K, ±0.7 kcal/mol)

tautomer A	tautomer B	ΔH (A to B) (kcal/mol)	ΔG (A to B) (kcal/mol)	B at equilibrium (%)
CC=C1C=CC(=S)C(Cc2ccccc2)=C1	C=Cc1ccc(S)c(Cc2ccccc2)c1	-11.1	-10.9	>99
C=CC1=CC(Cc2ccccc2)C(=S)C=C1	C=Cc1ccc(S)c(Cc2ccccc2)c1	-24.8	-25.2	>99
C=C(O)Nc1cc(C2CC2)ccc1N	CC(=O)Nc1cc(C2CC2)ccc1N	-24.6	-25.3	>99
CC(O)=Nc1cc(C2CC2)ccc1N	CC(=O)Nc1cc(C2CC2)ccc1N	-10.1	-9.6	>99
C=C(O)N=C1C=C(CN)C=CC1=CO	CC(=O)Nc1cc(CN)ccc1C=O	-39.8	-40.4	>99
CC(=O)N=C1C=C(CN)C=CC1C=O	CC(=O)Nc1cc(CN)ccc1C=O	-40.0	-39.3	>99
C=C(O)Nc1cc(CN)ccc1C=O	CC(=O)Nc1cc(CN)ccc1C=O	-25.9	-26.4	>99
C=C(O)N=C1CC(CO)=CC=C1C(=N)O	CC(=O)Nc1cc(CO)ccc1C(N)=O	-60.9	-61.4	>99
CC(=O)N=C1CC(CO)=CC=C1C(=N)O	CC(=O)Nc1cc(CO)ccc1C(N)=O	-43.7	-43.9	>99
CC(O)=Nc1cc(CO)ccc1C(=N)O	CC(=O)Nc1cc(CO)ccc1C(N)=O	-25.6	-26.1	>99
C=C(O)Nc1cc(CO)ccc1C(N)=O	CC(=O)Nc1cc(CO)ccc1C(N)=O	-25.6	-26.1	>99
C=C(O)N=C1C=C(F)C=CC1C(=N)O	CC(=O)Nc1cc(F)ccc1C(N)=O	-64.3	-64.9	>99
C=C(O)N=C1C=C(F)C=CC1C(N)=O	CC(=O)Nc1cc(F)ccc1C(N)=O	-52.5	-52.6	>99
CC(O)=Nc1cc(F)ccc1C(=N)O	CC(=O)Nc1cc(F)ccc1C(N)=O	-24.8	-25.6	>99
CC(O)=Nc1cc(F)ccc1C(N)=O	CC(=O)Nc1cc(F)ccc1C(N)=O	-12.6	-12.8	>99
C=C(O)Nc1ccc(Br)c(CN)c1	CC(=O)Nc1ccc(Br)c(CN)c1	-24.2	-24.7	>99
CC(O)=Nc1ccc(Br)c(CN)c1	CC(=O)Nc1ccc(Br)c(CN)c1	-10.1	-10.5	>99
C=C(O)Oc1cc(Br)ccc1NC(C)=O	CC(=O)Nc1ccc(Br)cc1OC(C)=O	-21.6	-23.2	>99
CC(=O)Oc1cc(Br)ccc1N=C(C)O	CC(=O)Nc1ccc(Br)cc1OC(C)=O	-8.0	-8.8	>99
C=C(O)Nc1ccc(Br)cc1OC(C)=O	CC(=O)Nc1ccc(Br)cc1OC(C)=O	-23.5	-24.6	>99
C=C(O)Oc1cc(Br)ccc1N=C(C)O	CC(=O)Nc1ccc(Br)cc1OC(C)=O	-33.8	-35.6	>99
C=C(O)c1cc(NC(C)=O)ccc1C(C)=O	CC(=O)Nc1ccc(C(C)=O)c(C(C)=O)c1	-10.2	-11.1	>99
C=C(O)C1=C(C(=C)O)CC(=NC(C)=O)C=C1	CC(=O)Nc1ccc(C(C)=O)c(C(C)=O)c1	-54.6	-55.6	>99
CC(=O)N=C1C=CC(=C(C)O)C(C(C)=O)=C1	CC(=O)Nc1ccc(C(C)=O)c(C(C)=O)c1	-25.5	-26.9	>99
C=C(O)Nc1ccc(C(C)=O)c(C(C)=O)c1	CC(=O)Nc1ccc(C(C)=O)c(C(C)=O)c1	-25.8	-26.5	>99